Bonds broken and formed, computed (gas phase, 298.15 K, bond dissociation enthalpies in kJ/mol, ±2 kJ/mol)

O=[N+]([O-])c1ccc(CCO)cn1 + S → OCCc1ccc(S)nc1 + O=[NH+][O-]
Broken: C-N in O=[N+]([O-])c1ccc(CCO)cn1 279.9, S-H in S 380.5
Formed: C-S in OCCc1ccc(S)nc1 356.2, N-H in O=[NH+][O-] 294.5
ΔH = 660.4 - 650.7 = 9.7 kJ/mol